Electron affinities of radicals, calculated (isolated molecules, 298.15 K, ±2 kJ/mol)

{"radical": "O=C(OCF)[C](O)O", "anion": "O=C(OCF)[C-](O)O", "electron_affinity_kj_per_mol": 127.7}
{"radical": "O=C(OCF)[C](O)C1CC1", "anion": "O=C(OCF)[C-](O)C1CC1", "electron_affinity_kj_per_mol": 139.8}
{"radical": "O=C(OCCl)[C](O)O", "anion": "O=C(OCCl)[C-](O)O", "electron_affinity_kj_per_mol": 140.3}
{"radical": "O=C(OCCc1ccccc1)[C](O)S", "anion": "O=C(OCCc1ccccc1)[C-](O)S", "electron_affinity_kj_per_mol": 162.9}
{"radical": "O=C(OCCl)[C](O)Cl", "anion": "O=C(OCCl)[C-](O)Cl", "electron_affinity_kj_per_mol": 185.8}
{"radical": "O=C(OCCl)[C](O)c1ccccc1", "anion": "O=C(OCCl)[C-](O)c1ccccc1", "electron_affinity_kj_per_mol": 189.8}
{"radical": "O=C(OCCl)[C](O)S", "anion": "O=C(OCCl)[C-](O)S", "electron_affinity_kj_per_mol": 195.0}
{"radical": "O=C(OCCl)[C](O)C(F)(F)F", "anion": "O=C(OCCl)[C-](O)C(F)(F)F", "electron_affinity_kj_per_mol": 239.0}
{"radical": "O=C(OCO)[C](O)C(F)(F)F", "anion": "O=C(OCO)[C-](O)C(F)(F)F", "electron_affinity_kj_per_mol": 239.8}
{"radical": "[O]C(C(=O)OCF)C1CC1", "anion": "O=C(OCF)C([O-])C1CC1", "electron_affinity_kj_per_mol": 261.2}
{"radical": "[O]C(C(=O)OCCl)c1ccccc1", "anion": "O=C(OCCl)C([O-])c1ccccc1", "electron_affinity_kj_per_mol": 273.5}
{"radical": "O=C(OCCc1ccccc1)C(O)[S]", "anion": "O=C(OCCc1ccccc1)C(O)[S-]", "electron_affinity_kj_per_mol": 284.3}
{"radical": "O=C(OCCl)C(O)[S]", "anion": "O=C(OCCl)C(O)[S-]", "electron_affinity_kj_per_mol": 289.8}
{"radical": "[O]C(O)C(=O)OCF", "anion": "O=C(OCF)C([O-])O", "electron_affinity_kj_per_mol": 293.9}
{"radical": "[O]C(O)C(=O)OCCl", "anion": "O=C(OCCl)C([O-])O", "electron_affinity_kj_per_mol": 306.9}
{"radical": "[O]C(C(=O)OCCl)C(F)(F)F", "anion": "O=C(OCCl)C([O-])C(F)(F)F", "electron_affinity_kj_per_mol": 325.3}
{"radical": "[O]C(C(=O)OCO)C(F)(F)F", "anion": "O=C(OCO)C([O-])C(F)(F)F", "electron_affinity_kj_per_mol": 366.1}